Electron affinities of radicals, calculated (isolated molecules, 298.15 K, ±0.6 kcal/mol):

{"radical": "Nc1ccc(CCO[O])cc1", "anion": "Nc1ccc(CCO[O-])cc1", "electron_affinity_kcal_per_mol": 34.8}
{"radical": "[NH]c1ccc(CCOO)cc1", "anion": "[NH-]c1ccc(CCOO)cc1", "electron_affinity_kcal_per_mol": 43.3}
{"radical": "C=C[C](CC(C=C)[Si](C)(C)C)C(=O)O", "anion": "C=C[C-](CC(C=C)[Si](C)(C)C)C(=O)O", "electron_affinity_kcal_per_mol": 44.8}
{"radical": "C=CC(CC(C=C)[Si](C)(C)C)C([O])=O", "anion": "C=CC(CC(C=C)[Si](C)(C)C)C(=O)[O-]", "electron_affinity_kcal_per_mol": 84.1}